## Computed electron affinities of radicals (isolated molecules, 298.15 K, ±0.5 kcal/mol)

{"radical": "[O]C=CN[N+](=O)[O-]", "anion": "O=[N+]([O-])NC=C[O-]", "electron_affinity_kcal_per_mol": 56.3}
{"radical": "[O]B(O)C=CB(O)O", "anion": "[O-]B(O)C=CB(O)O", "electron_affinity_kcal_per_mol": 96.1}
{"radical": "[O]B(O)C=CC(F)F", "anion": "[O-]B(O)C=CC(F)F", "electron_affinity_kcal_per_mol": 84.0}
{"radical": "[O]B(O)C=CC1CCC1", "anion": "[O-]B(O)C=CC1CCC1", "electron_affinity_kcal_per_mol": 71.0}
{"radical": "[O]B(O)C=CC1CO1", "anion": "[O-]B(O)C=CC1CO1", "electron_affinity_kcal_per_mol": 77.5}
{"radical": "[O]B(O)C=CCF", "anion": "[O-]B(O)C=CCF", "electron_affinity_kcal_per_mol": 76.5}